Calculated positions (Å), molecules relaxed and distorted. Atoms in the order of the SMILES, hydrogens last

N#Cc1ccc([C@@H]2C(=O)NC(=O)[C@H]2O)cc1

0.537 eV higher:
24
positions
N 3.893 3.259 -2.624
C 3.175 2.557 -2.047
C 2.283 1.692 -1.330
C 1.882 2.025 -0.034
C 1.018 1.186 0.651
C 0.543 0.013 0.059
C -0.452 -0.810 0.827
C -0.624 -2.298 0.301
O 0.121 -3.024 -0.072
N -2.045 -2.500 0.482
C -2.778 -1.424 0.933
O -3.927 -1.427 1.295
C -1.859 -0.212 0.889
O -2.031 0.614 2.005
C 0.952 -0.313 -1.232
C 1.818 0.521 -1.927
H 2.248 2.932 0.424
H 0.697 1.445 1.650
H -0.114 -0.915 1.864
H -2.432 -3.422 0.348
H -2.073 0.324 -0.045
H -2.978 0.675 2.173
H 0.615 -1.228 -1.696
H 2.138 0.267 -2.927

Relaxed:
24
positions
N 3.893 3.259 -2.624
C 3.175 2.557 -2.047
C 2.283 1.692 -1.330
C 1.882 2.025 -0.034
C 1.018 1.186 0.651
C 0.543 0.013 0.059
C -0.452 -0.810 0.827
C -0.688 -2.234 0.334
O 0.121 -3.024 -0.072
N -2.045 -2.500 0.482
C -2.778 -1.424 0.933
O -3.927 -1.427 1.295
C -1.859 -0.212 0.889
O -2.031 0.614 2.005
C 0.952 -0.313 -1.232
C 1.818 0.521 -1.927
H 2.248 2.932 0.424
H 0.697 1.445 1.650
H -0.114 -0.915 1.864
H -2.432 -3.422 0.348
H -2.073 0.324 -0.045
H -2.978 0.675 2.173
H 0.615 -1.228 -1.696
H 2.138 0.267 -2.927

COC/N=C/C=C/CC(=O)O

8.548 eV higher:
22
positions
C -1.367 1.588 -2.818
O -0.854 0.733 -3.336
C -1.352 -0.671 -2.915
N -0.991 -1.035 -1.595
C -0.172 -0.447 -1.070
C 0.255 -1.000 0.530
C 1.074 -0.422 1.161
C 1.446 -1.046 2.486
C 1.398 0.136 3.583
O 1.376 1.510 3.291
O 1.439 -0.435 4.802
H -2.347 1.772 -3.252
H -1.592 1.757 -1.800
H -0.826 2.693 -3.092
H -0.949 -1.328 -3.854
H -2.522 -0.363 -3.080
H 0.388 0.355 -1.298
H -0.450 -1.783 0.709
H 1.581 0.522 0.824
H 2.463 -1.319 2.619
H 0.611 -1.702 3.011
H 1.522 0.439 5.421

Relaxed:
22
positions
C -1.434 1.800 -2.827
O -0.725 0.674 -3.312
C -1.351 -0.539 -2.980
N -1.087 -1.075 -1.662
C -0.190 -0.517 -0.950
C 0.126 -1.023 0.378
C 1.050 -0.445 1.151
C 1.410 -0.932 2.515
C 1.421 0.175 3.538
O 1.411 1.353 3.301
O 1.471 -0.319 4.790
H -2.426 1.857 -3.282
H -1.546 1.773 -1.741
H -0.861 2.680 -3.104
H -1.007 -1.278 -3.703
H -2.436 -0.442 -3.076
H 0.370 0.352 -1.302
H -0.431 -1.889 0.713
H 1.579 0.431 0.793
H 2.419 -1.358 2.521
H 0.740 -1.721 2.854
H 1.501 0.444 5.383